Computed heats of reaction (isolated molecules, 298.15 K, ±2 kJ/mol)

{"reaction": "C=COCC(=C)CF + ClCl (chlorine) ⇌ C=COC(Cl)C(=C)CF + Cl (hydrogen chloride)", "heat_of_reaction_kj_per_mol": -129, "gibbs_energy_of_reaction_kj_per_mol": -125, "log10_k": 21.9}
{"reaction": "C=COCC(=C)CF + [H][H] (hydrogen) ⇌ C=C(CF)COCC", "heat_of_reaction_kj_per_mol": -114, "gibbs_energy_of_reaction_kj_per_mol": -79, "log10_k": 13.9}
{"reaction": "C=COCC(=C)CF + C (methane) ⇌ C=COCC(=C)C + CF (fluoromethane)", "heat_of_reaction_kj_per_mol": 16, "gibbs_energy_of_reaction_kj_per_mol": 11, "log10_k": -2.0}
{"reaction": "C=COCC(=C)CF + Cl (hydrogen chloride) ⇌ C=C(CF)COC(C)Cl", "heat_of_reaction_kj_per_mol": -73, "gibbs_energy_of_reaction_kj_per_mol": -29, "log10_k": 5.1}
{"reaction": "C=COCC(=C)CF + O (water) ⇌ C=COCC(C)(O)CF", "heat_of_reaction_kj_per_mol": -68, "gibbs_energy_of_reaction_kj_per_mol": -19, "log10_k": 3.3}
{"reaction": "C=COCC(=C)CF + C=CC=C (1,3-butadiene) ⇌ C=C(CF)COC1CC=CCC1", "heat_of_reaction_kj_per_mol": -156, "gibbs_energy_of_reaction_kj_per_mol": -95, "log10_k": 16.6}
{"reaction": "C=COCC(=C)CF + Br (hydrogen bromide) ⇌ C=C(CF)COCCBr", "heat_of_reaction_kj_per_mol": -54, "gibbs_energy_of_reaction_kj_per_mol": -8, "log10_k": 1.5}
{"reaction": "C=COCC(=C)CF + O (water) ⇌ C=COCC(CO)CF", "heat_of_reaction_kj_per_mol": -38, "gibbs_energy_of_reaction_kj_per_mol": 10, "log10_k": -1.8}
{"reaction": "C=COCC(=C)CN + C=CC=C (1,3-butadiene) ⇌ C=C(CN)COC1CC=CCC1", "heat_of_reaction_kj_per_mol": -156, "gibbs_energy_of_reaction_kj_per_mol": -94, "log10_k": 16.5}
{"reaction": "C=COCC(=C)CN + C=CC=C (1,3-butadiene) ⇌ C=COCC1(CN)CC=CCC1", "heat_of_reaction_kj_per_mol": -169, "gibbs_energy_of_reaction_kj_per_mol": -105, "log10_k": 18.4}
{"reaction": "C=COCC(=C)CN + [H][H] (hydrogen) ⇌ C=C(CN)COCC", "heat_of_reaction_kj_per_mol": -112, "gibbs_energy_of_reaction_kj_per_mol": -78, "log10_k": 13.6}
{"reaction": "C=COCC(=C)CN + O (water) ⇌ C=COCC(CN)CO", "heat_of_reaction_kj_per_mol": -39, "gibbs_energy_of_reaction_kj_per_mol": 11, "log10_k": -1.9}
{"reaction": "C=COCC(=C)CN + Br (hydrogen bromide) ⇌ C=C(CN)COCCBr", "heat_of_reaction_kj_per_mol": -54, "gibbs_energy_of_reaction_kj_per_mol": -8, "log10_k": 1.4}
{"reaction": "C=COCC(=C)CN + Cl (hydrogen chloride) ⇌ C=C(CN)COC(C)Cl", "heat_of_reaction_kj_per_mol": -73, "gibbs_energy_of_reaction_kj_per_mol": -29, "log10_k": 5.1}
{"reaction": "C=COCC(=C)CN + C (methane) ⇌ C=CCOC=C + CCN (ethylamine)", "heat_of_reaction_kj_per_mol": 25, "gibbs_energy_of_reaction_kj_per_mol": 17, "log10_k": -2.9}
{"reaction": "C=COCC(=C)CN + Br (hydrogen bromide) ⇌ C=COCC(C)(Br)CN", "heat_of_reaction_kj_per_mol": -91, "gibbs_energy_of_reaction_kj_per_mol": -43, "log10_k": 7.6}
{"reaction": "C=COCC(=C)CO + C (methane) ⇌ C=COCC(=C)C + CO (methanol)", "heat_of_reaction_kj_per_mol": 20, "gibbs_energy_of_reaction_kj_per_mol": 10, "log10_k": -1.7}
{"reaction": "C=COCC(=C)CO + [H][H] (hydrogen) ⇌ C=C(CO)COCC", "heat_of_reaction_kj_per_mol": -111, "gibbs_energy_of_reaction_kj_per_mol": -78, "log10_k": 13.7}
{"reaction": "C=COCC(=C)CO + C=CC=C (1,3-butadiene) ⇌ C=COCC1(CO)CC=CCC1", "heat_of_reaction_kj_per_mol": -171, "gibbs_energy_of_reaction_kj_per_mol": -106, "log10_k": 18.5}
{"reaction": "C=COCC(=C)CO + Cl (hydrogen chloride) ⇌ C=COCC(C)(Cl)CO", "heat_of_reaction_kj_per_mol": -81, "gibbs_energy_of_reaction_kj_per_mol": -35, "log10_k": 6.1}
{"reaction": "C=COCC(=C)CO + Br (hydrogen bromide) ⇌ C=C(CO)COCCBr", "heat_of_reaction_kj_per_mol": -54, "gibbs_energy_of_reaction_kj_per_mol": -9, "log10_k": 1.7}
{"reaction": "C=COCC(=C)CO + O (water) ⇌ C=C(CO)COCCO", "heat_of_reaction_kj_per_mol": -26, "gibbs_energy_of_reaction_kj_per_mol": 20, "log10_k": -3.5}
{"reaction": "C=COCC(=C)CO + ClCl (chlorine) ⇌ C=COCC(=C)C(O)Cl + Cl (hydrogen chloride)", "heat_of_reaction_kj_per_mol": -139, "gibbs_energy_of_reaction_kj_per_mol": -134, "log10_k": 23.4}
{"reaction": "C=COCC(=C)CO + ClCl (chlorine) ⇌ C=COC(Cl)C(=C)CO + Cl (hydrogen chloride)", "heat_of_reaction_kj_per_mol": -128, "gibbs_energy_of_reaction_kj_per_mol": -125, "log10_k": 21.9}
{"reaction": "C=COCC(=C)COC + BrBr (bromine) ⇌ C=C(COC)COC(Br)CBr", "heat_of_reaction_kj_per_mol": -123, "gibbs_energy_of_reaction_kj_per_mol": -74, "log10_k": 12.9}
{"reaction": "C=COCC(=C)COC + O (water) ⇌ C=C(COC)COCCO", "heat_of_reaction_kj_per_mol": -26, "gibbs_energy_of_reaction_kj_per_mol": 24, "log10_k": -4.2}
{"reaction": "C=COCC(=C)COC + C=CC=C (1,3-butadiene) ⇌ C=C(COC)COC1CC=CCC1", "heat_of_reaction_kj_per_mol": -157, "gibbs_energy_of_reaction_kj_per_mol": -95, "log10_k": 16.6}
{"reaction": "C=COCC(=C)COC + O (water) ⇌ C=COCC(C)(O)COC", "heat_of_reaction_kj_per_mol": -67, "gibbs_energy_of_reaction_kj_per_mol": -19, "log10_k": 3.3}
{"reaction": "C=COCC(=C)COC + Br (hydrogen bromide) ⇌ C=COCC(C)(Br)COC", "heat_of_reaction_kj_per_mol": -86, "gibbs_energy_of_reaction_kj_per_mol": -38, "log10_k": 6.7}
{"reaction": "C=COCC(=C)COC + C=CC=C (1,3-butadiene) ⇌ C=COCC1(COC)CC=CCC1", "heat_of_reaction_kj_per_mol": -175, "gibbs_energy_of_reaction_kj_per_mol": -110, "log10_k": 19.3}
{"reaction": "C=COCC(=C)COC + ClCl (chlorine) ⇌ C=COCC(=C)COCCl + Cl (hydrogen chloride)", "heat_of_reaction_kj_per_mol": -136, "gibbs_energy_of_reaction_kj_per_mol": -132, "log10_k": 23.2}
{"reaction": "C=COCC(=C)COC + ClCl (chlorine) ⇌ C=COCC(=C)C(Cl)OC + Cl (hydrogen chloride)", "heat_of_reaction_kj_per_mol": -137, "gibbs_energy_of_reaction_kj_per_mol": -133, "log10_k": 23.3}
{"reaction": "C=COCC(=C)Cl + O (water) ⇌ C=COCC(Cl)CO", "heat_of_reaction_kj_per_mol": -40, "gibbs_energy_of_reaction_kj_per_mol": 7, "log10_k": -1.3}
{"reaction": "C=COCC(=C)Cl + Cl (hydrogen chloride) ⇌ C=COCC(Cl)CCl", "heat_of_reaction_kj_per_mol": -60, "gibbs_energy_of_reaction_kj_per_mol": -15, "log10_k": 2.6}
{"reaction": "C=COCC(=C)Cl + [H][H] (hydrogen) ⇌ C=C(Cl)COCC", "heat_of_reaction_kj_per_mol": -115, "gibbs_energy_of_reaction_kj_per_mol": -81, "log10_k": 14.2}
{"reaction": "C=COCC(=C)Cl + C=CC=C (1,3-butadiene) ⇌ C=COCC1(Cl)CC=CCC1", "heat_of_reaction_kj_per_mol": -181, "gibbs_energy_of_reaction_kj_per_mol": -118, "log10_k": 20.6}
{"reaction": "C=COCC(=C)Cl + BrBr (bromine) ⇌ C=COCC(Cl)(Br)CBr", "heat_of_reaction_kj_per_mol": -104, "gibbs_energy_of_reaction_kj_per_mol": -54, "log10_k": 9.5}
{"reaction": "C=COCC(=C)Cl + C (methane) ⇌ C=C(C)Cl + C=COC (methyl vinyl ether)", "heat_of_reaction_kj_per_mol": 12, "gibbs_energy_of_reaction_kj_per_mol": 4, "log10_k": -0.7}
{"reaction": "C=COCC(=C)Cl + Br (hydrogen bromide) ⇌ C=C(Cl)COCCBr", "heat_of_reaction_kj_per_mol": -53, "gibbs_energy_of_reaction_kj_per_mol": -8, "log10_k": 1.5}
{"reaction": "C=COCC(=C)Cl + Cl (hydrogen chloride) ⇌ C=C(Cl)COCCCl", "heat_of_reaction_kj_per_mol": -42, "gibbs_energy_of_reaction_kj_per_mol": 0, "log10_k": -0.1}
{"reaction": "C=COCC(=C)F + Br (hydrogen bromide) ⇌ C=C(F)COC(C)Br", "heat_of_reaction_kj_per_mol": -82, "gibbs_energy_of_reaction_kj_per_mol": -37, "log10_k": 6.4}
{"reaction": "C=COCC(=C)F + BrBr (bromine) ⇌ C=C(F)COC(Br)CBr", "heat_of_reaction_kj_per_mol": -117, "gibbs_energy_of_reaction_kj_per_mol": -70, "log10_k": 12.2}
{"reaction": "C=COCC(=C)F + C (methane) ⇌ C=CF + C=COCC", "heat_of_reaction_kj_per_mol": 20, "gibbs_energy_of_reaction_kj_per_mol": 12, "log10_k": -2.1}
{"reaction": "C=COCC(=C)F + BrBr (bromine) ⇌ C=COCC(F)(Br)CBr", "heat_of_reaction_kj_per_mol": -111, "gibbs_energy_of_reaction_kj_per_mol": -62, "log10_k": 10.9}
{"reaction": "C=COCC(=C)F + O (water) ⇌ C=COCC(C)(O)F", "heat_of_reaction_kj_per_mol": -98, "gibbs_energy_of_reaction_kj_per_mol": -50, "log10_k": 8.7}
{"reaction": "C=COCC(=C)F + ClCl (chlorine) ⇌ C=COC(Cl)C(=C)F + Cl (hydrogen chloride)", "heat_of_reaction_kj_per_mol": -120, "gibbs_energy_of_reaction_kj_per_mol": -116, "log10_k": 20.4}
{"reaction": "C=COCC(=C)F + [H][H] (hydrogen) ⇌ C=C(F)COCC", "heat_of_reaction_kj_per_mol": -114, "gibbs_energy_of_reaction_kj_per_mol": -81, "log10_k": 14.2}
{"reaction": "C=COCC(=C)F + O (water) ⇌ C=COCC(F)CO", "heat_of_reaction_kj_per_mol": -38, "gibbs_energy_of_reaction_kj_per_mol": 8, "log10_k": -1.5}